# Proton affinities, computed (gas phase, 298.15 K, ±0.5 kcal/mol)

## CN(C)c1cnc(S(C)(=O)=O)nc1

ion formed,atom,proton affinity (kcal/mol)
CN(C)c1cnc(S(C)(=O)=O)[nH+]c1,N,221.9
CN(C)c1cnc(S(C)(=O)=[OH+])nc1,O,211.4
C[NH+](C)c1cnc(S(C)(=O)=O)nc1,N,205.2

## CN(C)c1ncc(-c2ccccc2)cn1

ion formed,atom,proton affinity (kcal/mol)
CN(C)c1ncc(-c2ccccc2)c[nH+]1,N,228.8
C[NH+](C)c1ncc(-c2ccccc2)cn1,N,222.1

## CN(C)c1ncc(Br)cn1

ion formed,atom,proton affinity (kcal/mol)
CN(C)c1ncc(Br)c[nH+]1,N,221.5
C[NH+](C)c1ncc(Br)cn1,N,216.0

## CN(C)c1ncc(C#N)cn1

ion formed,atom,proton affinity (kcal/mol)
CN(C)c1ncc(C#N)c[nH+]1,N,213.8
C[NH+](C)c1ncc(C#N)cn1,N,207.2
CN(C)c1ncc(C#[NH+])cn1,N,202.0